Computed dissociation curves (gas phase, molecules kept rigid in the shapes that they have in contact, zero with the same shapes far apart, machine-learned potential, ±0.4 kJ/mol):

**N/N=C/[SiH3] and ammonia, N, N···N**

distance (Å)	interaction energy (kJ/mol)
2.59	-9
2.79	-23
2.99	-26
3.19	-25
3.39	-21
3.69	-16
3.99	-12
4.49	-7
4.99	-4
5.99	-2
6.99	-1
8.99	0

**ammonia, N and dimethyl sulfide, CSC, H···S**

distance (Å)	interaction energy (kJ/mol)
2.28	-7
2.48	-14
2.68	-16
2.88	-15
3.08	-13
3.38	-10
3.68	-7
4.18	-4
4.68	-3
5.68	-1
6.68	-1
8.68	0

**NC1=NOCC1 and water, O, N···H**

distance (Å)	interaction energy (kJ/mol)
1.56	-17
1.76	-37
1.96	-41
2.16	-39
2.36	-34
2.66	-26
2.96	-19
3.46	-11
3.96	-7
4.96	-3
5.96	-2
7.96	-1

**[SiH3]C(Cl)Cl and dimethyl ether, COC, Si···O**

distance (Å)	interaction energy (kJ/mol)
2.65	-15
2.85	-22
3.05	-24
3.25	-23
3.45	-20
3.75	-16
4.05	-13
4.55	-8
5.05	-5
6.05	-2
7.05	-1
9.05	0

**C/N=C/CC#N and bromomethane, CBr, C···Br**

distance (Å)	interaction energy (kJ/mol)
3.23	-12
3.43	-19
3.63	-20
3.83	-19
4.03	-17
4.33	-14
4.63	-11
5.13	-7
5.63	-5
6.63	-2
7.63	-1
9.63	-1

**O=[N+]([O-])[C@@H](O)S and fluoromethane, CF, H···F**

distance (Å)	interaction energy (kJ/mol)
1.45	-9
1.65	-27
1.85	-31
2.05	-29
2.25	-26
2.55	-20
2.85	-15
3.35	-10
3.85	-6
4.85	-3
5.85	-2
7.85	-1